A relaxed molecule, calculated positions (Å). Atoms in no particular order

atom x y z
H1 -2.456 1.152 1.855
H2 -1.875 1.040 -1.664
C3 0.782 1.300 0.775
O4 0.540 -2.230 -0.794
H5 0.291 -1.364 -0.439
H6 -1.998 -0.991 0.625
C7 1.804 -2.200 -1.217
H8 -0.240 1.891 2.507
H9 -2.107 -0.791 -1.789
C10 -0.318 1.089 1.777
C11 2.544 -0.888 -1.195
N12 2.346 0.189 -0.538
O13 2.359 -3.171 -1.648
O14 1.181 2.341 0.361
H15 -1.768 2.083 0.529
C16 -1.964 0.081 -1.168
H17 3.416 -0.863 -1.834
H18 -0.187 0.133 2.282
O19 1.244 0.066 0.335
C20 -1.906 -0.015 0.160
C21 -1.688 1.146 1.080

Bonds of each atom but hydrogen, with their lengths:
C3: C10 1.503, O14 1.189, O19 1.389
O4: H5 0.968, C7 1.333
C7: O4 1.333, C11 1.506, O13 1.199
C10: C3 1.503, H8 1.087, H18 1.089, C21 1.538
C11: C7 1.506, N12 1.277, H17 1.081
N12: C11 1.277, O19 1.411
O13: C7 1.199
O14: C3 1.189
C16: H2 1.083, H9 1.080, C20 1.333
O19: C3 1.389, N12 1.411
C20: H6 1.085, C16 1.333, C21 1.497
C21: H1 1.091, C10 1.538, H15 1.090, C20 1.497

Double bonds: C3=O14, C7=O13, C11=N12, C16=C20

SMILES: C=CCCC(=O)O/N=C\C(=O)O

Atoms in the order of the SMILES: C16, C20, C21, C10, C3, O14, O19, N12, C11, C7, O13, O4